## Calculated conformers (gas phase, atoms numbered as in the SMILES, hydrogens last, ±0.4 kJ/mol)

### C=C(C)/C=C/C=C\C=C/c1ccc([N+](=O)[O-])cc1

| conformer | shape | ΔE (kJ/mol) |
| --- | --- | --- |
| 1 | C1-C2-C4-C5 180°; C4-C5-C6-C7 179°; C6-C7-C8-C9 174°; C8-C9-C10-C11 -38°; C12-C13-N14-O15 2° | 0.0 |
| 2 | C1-C2-C4-C5 -180°; C4-C5-C6-C7 172°; C6-C7-C8-C9 -46°; C8-C9-C10-C11 153°; C12-C13-N14-O15 178° | 6.6 |
| 3 | C1-C2-C4-C5 -179°; C4-C5-C6-C7 35°; C6-C7-C8-C9 -168°; C8-C9-C10-C11 -147°; C12-C13-N14-O15 179° | 10.9 |
| 4 | C1-C2-C4-C5 33°; C4-C5-C6-C7 -178°; C6-C7-C8-C9 -174°; C8-C9-C10-C11 39°; C12-C13-N14-O15 179° | 13.2 |
| 5 | C1-C2-C4-C5 -180°; C4-C5-C6-C7 42°; C6-C7-C8-C9 -176°; C8-C9-C10-C11 136°; C12-C13-N14-O15 1° | 17.4 |

### O[C@@H](Cl)COCc1nnc2c(n1)CCC2

| conformer | shape | ΔE (kJ/mol) |
| --- | --- | --- |
| 1 | H16-O1-C2-Cl3 -69°; O1-C2-C4-O5 -43°; C2-C4-O5-C6 -82°; C4-O5-C6-C7 103°; O5-C6-C7-N8 -1°; hydrogen bond O1-H···N8 1.88 Å | 0.0 |
| 2 | H16-O1-C2-Cl3 -69°; O1-C2-C4-O5 -42°; C2-C4-O5-C6 -84°; C4-O5-C6-C7 113°; O5-C6-C7-N8 165°; hydrogen bond O1-H···N12 1.90 Å | 2.8 |
| 3 | H16-O1-C2-Cl3 -88°; O1-C2-C4-O5 -60°; C2-C4-O5-C6 144°; C4-O5-C6-C7 -76°; O5-C6-C7-N8 155°; hydrogen bond O1-H···N12 2.07 Å | 9.2 |
| 4 | H16-O1-C2-Cl3 -89°; O1-C2-C4-O5 -59°; C2-C4-O5-C6 144°; C4-O5-C6-C7 -75°; O5-C6-C7-N8 153°; hydrogen bond O1-H···O5 2.29 Å; hydrogen bond O1-H···N12 2.09 Å | 9.5 |
| 5 | H16-O1-C2-Cl3 -59°; O1-C2-C4-O5 -64°; C2-C4-O5-C6 88°; C4-O5-C6-C7 -124°; O5-C6-C7-N8 71°; hydrogen bond O1-H···N8 1.83 Å | 9.6 |

### C=C/C=C/[C@@H](C=O)OC(F)(F)F

| conformer | shape | ΔE (kJ/mol) |
| --- | --- | --- |
| 1 | C1-C2-C3-C4 -179°; C3-C4-C5-C6 -116°; C4-C5-C6-O7 -81°; C4-C5-O8-C9 157°; C5-O8-C9-F10 -64° | 0.0 |
| 2 | C1-C2-C3-C4 -180°; C3-C4-C5-C6 108°; C4-C5-C6-O7 -91°; C4-C5-O8-C9 160°; C5-O8-C9-F10 -63° | 3.9 |
| 3 | C1-C2-C3-C4 -179°; C3-C4-C5-C6 26°; C4-C5-C6-O7 -84°; C4-C5-O8-C9 154°; C5-O8-C9-F10 175° | 4.3 |
| 4 | C1-C2-C3-C4 180°; C3-C4-C5-C6 122°; C4-C5-C6-O7 -29°; C4-C5-O8-C9 100°; C5-O8-C9-F10 -57° | 5.7 |
| 5 | C1-C2-C3-C4 -180°; C3-C4-C5-C6 106°; C4-C5-C6-O7 108°; C4-C5-O8-C9 149°; C5-O8-C9-F10 54° | 7.2 |